**Computed conformers (gas phase, atoms numbered as in the SMILES, hydrogens last, ±0.1 kcal/mol)**

C1CC[C@]23CCC[C@@H]2NS[C@@H]3C1:

| conformer | shape | relative energy (kcal/mol) |
| --- | --- | --- |
| 1 | C5 on C4 axial; C8 on C4 equatorial; S10 on C11 axial | 0.00 |
| 2 | C5 on C4 axial; C8 on C4 equatorial; S10 on C11 axial | 2.58 |
| 3 | differs in other angles | 3.87 |
| 4 | differs in other angles | 6.59 |

Cc1cccc([S@](C)=O)c1:

| conformer | shape | relative energy (kcal/mol) |
| --- | --- | --- |
| 1 | C5-C6-S7-C8 -78° | 0.00 |
| 2 | C5-C6-S7-C8 105° | 0.17 |

CS(=O)(=O)CCCCCO:

| conformer | shape | relative energy (kcal/mol) |
| --- | --- | --- |
| 1 | C1-S2-C5-C6 100°; S2-C5-C6-C7 -71°; C5-C6-C7-C8 162°; C6-C7-C8-C9 -67°; C7-C8-C9-O10 -54°; hydrogen bond O10-H···O4 2.03 Å | 0.00 |
| 2 | C1-S2-C5-C6 -66°; S2-C5-C6-C7 -175°; C5-C6-C7-C8 -179°; C6-C7-C8-C9 178°; C7-C8-C9-O10 -63° | 0.63 |
| 3 | C1-S2-C5-C6 -51°; S2-C5-C6-C7 -63°; C5-C6-C7-C8 -66°; C6-C7-C8-C9 88°; C7-C8-C9-O10 59°; hydrogen bond O10-H···O3 1.97 Å | 0.82 |
| 4 | C1-S2-C5-C6 -168°; S2-C5-C6-C7 -62°; C5-C6-C7-C8 -53°; C6-C7-C8-C9 -61°; C7-C8-C9-O10 75° | 0.85 |
| 5 | C1-S2-C5-C6 -66°; S2-C5-C6-C7 -177°; C5-C6-C7-C8 176°; C6-C7-C8-C9 58°; C7-C8-C9-O10 52° | 1.07 |